# Computed electron affinities of radicals (gas phase, 298.15 K, machine-learned potential, ±0.5 kcal/mol)

{"radical": "CC([S])CC(C)(C)C", "anion": "CC([S-])CC(C)(C)C", "electron_affinity_kcal_per_mol": 48.3}
{"radical": "COCSC[N]C(C)=O", "anion": "COCSC[N-]C(C)=O", "electron_affinity_kcal_per_mol": 71.1}
{"radical": "[CH2]C(=O)NCSCOC", "anion": "[CH2-]C(=O)NCSCOC", "electron_affinity_kcal_per_mol": 40.9}